## Calculated effects of one substituent (isolated molecules, 298.15 K, machine-learned potential, ±2 kJ/mol)

### Bond dissociation enthalpy

substituent: molecule | product | bond dissociation enthalpy (kJ/mol)
dihydroxyboryl: O=C(Cc1ccc(F)cc1)NCB(O)O | O=C(Cc1ccc(F)cc1)[N]CB(O)O + [H] | 444.5
2-hydroxyethyl: O=C(Cc1ccc(F)cc1)NCCCO | O=C(Cc1ccc(F)cc1)[N]CCCO + [H] | 448.3
H: CNC(=O)Cc1ccc(F)cc1 | C[N]C(=O)Cc1ccc(F)cc1 + [H] | 450.0
methyl: CCNC(=O)Cc1ccc(F)cc1 | CC[N]C(=O)Cc1ccc(F)cc1 + [H] | 453.6
acetamido: CC(=O)NCNC(=O)Cc1ccc(F)cc1 | CC(=O)NC[N]C(=O)Cc1ccc(F)cc1 + [H] | 458.3
acetoxy: CC(=O)OCNC(=O)Cc1ccc(F)cc1 | CC(=O)OC[N]C(=O)Cc1ccc(F)cc1 + [H] | 462.1

2-furyl: NC(=O)CC(=S)OCc1ccco1 | NC(=O)CC([O])=S + [CH2]c1ccco1 | 199.0
propynyl: CC#CCOC(=S)CC(N)=O | [CH2]C#CC + NC(=O)CC([O])=S | 207.2
4-methoxyphenyl: COc1ccc(COC(=S)CC(N)=O)cc1 | [CH2]c1ccc(OC)cc1 + NC(=O)CC([O])=S | 217.5
H: COC(=S)CC(N)=O | [CH3] + NC(=O)CC([O])=S | 261.4
carbamoyl: NC(=O)COC(=S)CC(N)=O | [CH2]C(N)=O + NC(=O)CC([O])=S | 261.5
methyl: CCOC(=S)CC(N)=O | [CH2]C + NC(=O)CC([O])=S | 271.2
aminomethyl: NCCOC(=S)CC(N)=O | [CH2]CN + NC(=O)CC([O])=S | 275.5
tert-butyl: CC(C)(C)COC(=S)CC(N)=O | [CH2]C(C)(C)C + NC(=O)CC([O])=S | 277.4

### Proton affinity

substituent: molecule | product | proton affinity (kJ/mol)
cyano: CS(=O)(=O)CNC(=O)CC#N | CS(=O)(=O)CNC(=[OH+])CC#N | 842.5
methylsulfonyl: CS(=O)(=O)CNC(=O)CS(C)(=O)=O | CS(=O)(=O)CNC(=[OH+])CS(C)(=O)=O | 853.3
fluoro: CS(=O)(=O)CNC(=O)CF | CS(=O)(=O)CNC(=[OH+])CF | 855.5
chloro: CS(=O)(=O)CNC(=O)CCl | CS(=O)(=O)CNC(=[OH+])CCl | 859.4
bromo: CS(=O)(=O)CNC(=O)CBr | CS(=O)(=O)CNC(=[OH+])CBr | 861.5
formyl: CS(=O)(=O)CNC(=O)CC=O | CS(=O)(=O)CNC(=[OH+])CC=O | 869.5
ethynyl: C#CCC(=O)NCS(C)(=O)=O | C#CCC(=[OH+])NCS(C)(=O)=O | 874.4
acetoxy: CC(=O)OCC(=O)NCS(C)(=O)=O | CC(=O)OCC(=[OH+])NCS(C)(=O)=O | 876.9
methylthio: CSCC(=O)NCS(C)(=O)=O | CSCC(=[OH+])NCS(C)(=O)=O | 878.2
phenyl: CS(=O)(=O)CNC(=O)Cc1ccccc1 | CS(=O)(=O)CNC(=[OH+])Cc1ccccc1 | 880.5
methoxy: COCC(=O)NCS(C)(=O)=O | COCC(=[OH+])NCS(C)(=O)=O | 887.0
vinyl: C=CCC(=O)NCS(C)(=O)=O | C=CCC(=[OH+])NCS(C)(=O)=O | 888.4
acetyl: CC(=O)CC(=O)NCS(C)(=O)=O | CC(=O)CC(=[OH+])NCS(C)(=O)=O | 888.6
tert-butyl: CC(C)(C)CC(=O)NCS(C)(=O)=O | CC(C)(C)CC(=[OH+])NCS(C)(=O)=O | 891.0
hydroxymethyl: CS(=O)(=O)CNC(=O)CCO | CS(=O)(=O)CNC(=[OH+])CCO | 891.1
amino: CS(=O)(=O)CNC(=O)CN | CS(=O)(=O)CNC(=[OH+])CN | 891.3
cyclopropyl: CS(=O)(=O)CNC(=O)CC1CC1 | CS(=O)(=O)CNC(=[OH+])CC1CC1 | 893.8
dimethoxyphosphoryl: COP(=O)(CC(=O)NCS(C)(=O)=O)OC | COP(=O)(CC(=[OH+])NCS(C)(=O)=O)OC | 900.8
acetamido: CC(=O)NCC(=O)NCS(C)(=O)=O | CC(=O)NCC(=[OH+])NCS(C)(=O)=O | 903.2
carbamoyl: CS(=O)(=O)CNC(=O)CC(N)=O | CS(=O)(=O)CNC(=[OH+])CC(N)=O | 904.1